**Bond strengths, calculated (gas phase, 298.15 K, ±0.03 eV)**

C=Cc1ccnc(O)n1

bond: radicals formed; bond dissociation enthalpy (eV)
C-C: [CH]=C (vinyl radical) + Oc1n[c]ccn1; 4.900
C-O: C=Cc1ccn[c]n1 + [OH] (hydroxyl radical); 5.113
C-H: [CH]=Cc1ccnc(O)n1 + [H] (hydrogen atom); 4.847
C-H: C=[C]c1ccnc(O)n1 + [H] (hydrogen atom); 4.829
C-H: C=Cc1[c]cnc(O)n1 + [H] (hydrogen atom); 5.022
C-H: C=Cc1c[c]nc(O)n1 + [H] (hydrogen atom); 4.660
O-H: C=Cc1ccnc([O])n1 + [H] (hydrogen atom); 4.514

NC(=O)c1cccc(C(=O)OCS)c1

C-N: [NH2] (amino radical) + O=[C]c1cccc(C(=O)OCS)c1; 4.287
C-C: N[C]=O + O=C(OCS)c1c[c]ccc1; 4.375
C-C: NC(=O)c1c[c]ccc1 + O=[C]OCS; 4.717
C-O: NC(=O)c1cccc([C]=O)c1 + [O]CS; 4.345
C-O: NC(=O)c1cccc(C([O])=O)c1 + [CH2]S; 3.634
C-S: [CH2]OC(=O)c1cccc(C(N)=O)c1 + [SH] (sulfanyl radical); 3.238
N-H: [NH]C(=O)c1cccc(C(=O)OCS)c1 + [H] (hydrogen atom); 4.823
C-H: NC(=O)c1[c]ccc(C(=O)OCS)c1 + [H] (hydrogen atom); 4.843
C-H: NC(=O)c1c[c]cc(C(=O)OCS)c1 + [H] (hydrogen atom); 4.911
C-H: NC(=O)c1cc[c]c(C(=O)OCS)c1 + [H] (hydrogen atom); 4.946
C-H: NC(=O)c1cccc(C(=O)O[CH]S)c1 + [H] (hydrogen atom); 4.194
S-H: NC(=O)c1cccc(C(=O)OC[S])c1 + [H] (hydrogen atom); 3.808
C-H: NC(=O)c1[c]c(C(=O)OCS)ccc1 + [H] (hydrogen atom); 4.856

CCc1nc2ccc(C(C)=O)cc2[nH]1

C-C: [CH3] (methyl radical) + [CH2]c1nc2ccc(C(C)=O)cc2[nH]1; 3.406
C-C: [CH2]C (ethyl radical) + CC(=O)c1ccc2n[c][nH]c2c1; 4.731
C-C: CCc1nc2cc[c]cc2[nH]1 + C[C]=O (acetyl radical); 4.312
C-C: CCc1nc2ccc([C]=O)cc2[nH]1 + [CH3] (methyl radical); 3.677
C-H: [CH2]Cc1nc2ccc(C(C)=O)cc2[nH]1 + [H] (hydrogen atom); 4.403
C-H: C[CH]c1nc2ccc(C(C)=O)cc2[nH]1 + [H] (hydrogen atom); 3.777
C-H: CCc1nc2[c]cc(C(C)=O)cc2[nH]1 + [H] (hydrogen atom); 4.971
C-H: CCc1nc2c[c]c(C(C)=O)cc2[nH]1 + [H] (hydrogen atom); 4.862
C-H: [CH2]C(=O)c1ccc2nc(CC)[nH]c2c1 + [H] (hydrogen atom); 4.206
C-H: CCc1nc2ccc(C(C)=O)[c]c2[nH]1 + [H] (hydrogen atom); 4.913
N-H: CCC1=Nc2ccc(C(C)=O)cc2[N]1 + [H] (hydrogen atom); 4.304